A distorted molecule: computed positions (Å), displacements from the relaxed shape (Å), forces (meV/Å, ±9) and work on the way back, half of force times distance (meV); atoms in the order of the SMILES, hydrogens last

COCC[C@H](C)N[N+](=O)[O-]

{"atoms": ["C", "O", "C", "C", "C", "C", "N", "N", "O", "O", "H", "H", "H", "H", "H", "H", "H", "H", "H", "H", "H", "H"],
 "positions": [[2.613, 1.848, -0.015], [1.342, 1.25, 0.121], [0.27, 1.303, -0.77], [-0.795, 0.863, -0.003], [-1.17, -0.666, -0.131], [-2.456, -1.282, 0.377], [0.039, -1.192, 0.887], [0.499, -2.423, 0.45], [1.584, -2.516, 1.21], [0.035, -3.114, -0.17], [3.053, 1.294, -1.089], [2.314, 2.945, -0.063], [3.174, 1.668, 0.694], [0.624, 1.164, -1.496], [0.088, 2.647, -0.731], [-1.17, 1.296, 1.002], [-1.759, 1.186, -0.653], [-0.61, -0.808, -1.148], [-2.41, -2.417, 0.284], [-3.13, -0.953, -0.22], [-2.711, -0.893, 1.073], [0.893, -0.607, 0.933]],
 "displacements": [[0.058, 0.076, 0.126], [0.018, 0.013, -0.179], [-0.015, -0.143, -0.13], [0.197, 0.035, 0.107], [-0.14, 0.031, -0.016], [-0.065, -0.076, 0.049], [0.017, -0.018, 0.1], [-0.054, -0.01, -0.077], [-0.071, 0.121, 0.203], [0.155, 0.082, -0.044], [0.193, -0.027, 0.0], [-0.168, 0.09, 0.207], [-0.122, 0.121, 0.075], [0.062, 0.165, 0.107], [-0.06, 0.126, 0.066], [0.001, 0.101, 0.099], [0.063, 0.012, 0.074], [0.206, 0.255, -0.024], [-0.01, -0.125, -0.079], [0.029, -0.08, 0.148], [-0.084, -0.074, -0.247], [0.107, -0.078, -0.023]],
 "forces": [[-6629.0, 1555.0, -11185.0], [1735.0, -2248.0, 3414.0], [-3601.0, 11827.0, 18956.0], [-10571.0, -1975.0, -293.0], [6745.0, 578.0, 1511.0], [9294.0, -9746.0, -13330.0], [-3542.0, 979.0, -2774.0], [12436.0, 14190.0, 16601.0], [-395.0, -2071.0, -2214.0], [-9305.0, -13626.0, -12698.0], [-519.0, 2314.0, 2814.0], [1362.0, -864.0, -570.0], [5165.0, -2125.0, 7071.0], [6850.0, -4716.0, -19280.0], [160.0, -3101.0, -937.0], [1875.0, -404.0, -1510.0], [1612.0, 71.0, 1049.0], [-2280.0, -961.0, 1258.0], [-148.0, 1725.0, 723.0], [-4673.0, 1487.0, -4737.0], [-4547.0, 7270.0, 16237.0], [-1024.0, -160.0, -105.0]],
 "work": [[838.0], [305.0], [2051.0], [1091.0], [475.0], [258.0], [178.0], [1046.0], [336.0], [1000.0], [81.0], [212.0], [178.0], [1208.0], [231.0], [94.0], [-90.0], [372.0], [136.0], [478.0], [2083.0], [47.0]]}

Sum of the work: 12610 meV. Energy above the relaxed shape: 11727 meV